Conformers (computed, isolated molecules, atoms numbered as in the SMILES, hydrogens last, ±0.004 eV)

C=C[C@]1(P(C)C)CN[C@H](N)[C@@H](B(O)O)[C@@H](N)C1:

| conformer | shape | relative energy (eV) |
| --- | --- | --- |
| 1 | C1-C2-C3-P4 -103°; C2-C3-P4-C5 63°; N8-C9-N10-H31 -66°; C9-C11-B12-O13 -40°; C11-B12-O13-H34 3°; hydrogen bond O13-H···N10 1.90 Å | 0.000 |
| 2 | C1-C2-C3-P4 -79°; C2-C3-P4-C5 -158°; N8-C9-N10-H31 177°; C9-C11-B12-O13 176°; C11-B12-O13-H34 -5°; hydrogen bond O13-H···N16 1.95 Å | 0.053 |
| 3 | C1-C2-C3-P4 -104°; C2-C3-P4-C5 -35°; N8-C9-N10-H31 -67°; C9-C11-B12-O13 -27°; C11-B12-O13-H34 -1°; hydrogen bond O13-H···N10 1.84 Å | 0.083 |
| 4 | C1-C2-C3-P4 104°; C2-C3-P4-C5 -62°; N8-C9-N10-H31 166°; C9-C11-B12-O13 -66°; C11-B12-O13-H34 -7°; hydrogen bond O14-H···N16 1.94 Å | 0.342 |

C=C[C@H](N/C=C/C=O)c1ccc(Cl)cc1:

| conformer | shape | relative energy (eV) |
| --- | --- | --- |
| 1 | C1-C2-C3-N4 4°; C2-C3-N4-C5 81°; C3-N4-C5-C6 -11°; C5-C6-C7-O8 -179°; C2-C3-C9-C10 -137° | 0.000 |
| 2 | C1-C2-C3-N4 -116°; C2-C3-N4-C5 165°; C3-N4-C5-C6 12°; C5-C6-C7-O8 179°; C2-C3-C9-C10 -82° | 0.011 |
| 3 | C1-C2-C3-N4 -128°; C2-C3-N4-C5 77°; C3-N4-C5-C6 -10°; C5-C6-C7-O8 -179°; C2-C3-C9-C10 -117° | 0.047 |
| 4 | C1-C2-C3-N4 4°; C2-C3-N4-C5 80°; C3-N4-C5-C6 -9°; C5-C6-C7-O8 0°; C2-C3-C9-C10 46° | 0.048 |
| 5 | C1-C2-C3-N4 -122°; C2-C3-N4-C5 55°; C3-N4-C5-C6 160°; C5-C6-C7-O8 180°; C2-C3-C9-C10 75° | 0.063 |